# Calculated conformers (isolated molecules, atoms numbered as in the SMILES, hydrogens last, machine-learned potential, ±0.4 kJ/mol)

## CN/C=C/c1cccc(/N=C/c2cnno2)c1

conformer: shape | energy above the lowest (kJ/mol)
1: C1-N2-C3-C4 -11°; C3-C4-C5-C6 -164°; C8-C9-N10-C11 142°; N10-C11-C12-C13 -1° | 0.00
2: C1-N2-C3-C4 11°; C3-C4-C5-C6 -9°; C8-C9-N10-C11 -143°; N10-C11-C12-C13 0° | 0.31
3: C1-N2-C3-C4 -13°; C3-C4-C5-C6 166°; C8-C9-N10-C11 -38°; N10-C11-C12-C13 179° | 5.86
4: C1-N2-C3-C4 -11°; C3-C4-C5-C6 -160°; C8-C9-N10-C11 -139°; N10-C11-C12-C13 -178° | 6.03
5: C1-N2-C3-C4 11°; C3-C4-C5-C6 -12°; C8-C9-N10-C11 -142°; N10-C11-C12-C13 -178° | 6.41

## O=C(O)C[C@H]1COC(=O)[C@H]1[C@H]1CO1

1: O1-C2-O3-H14 0°; O1-C2-C4-C5 5°; C2-C4-C5-C6 178°; C8-C10-C11-C12 -19° | 0.00
2: O1-C2-O3-H14 0°; O1-C2-C4-C5 5°; C2-C4-C5-C6 71°; C8-C10-C11-C12 -24° | 4.38
3: O1-C2-O3-H14 2°; O1-C2-C4-C5 -10°; C2-C4-C5-C6 167°; C8-C10-C11-C12 -20° | 4.47
4: O1-C2-O3-H14 0°; O1-C2-C4-C5 2°; C2-C4-C5-C6 71°; C8-C10-C11-C12 -166° | 11.89

## O=C(O)C[C@H]1COC(=O)[C@H]1[C@@H]1CO1

1: O1-C2-O3-H14 0°; O1-C2-C4-C5 3°; C2-C4-C5-C6 69°; C8-C10-C11-C12 -107° | 0.00
2: O1-C2-O3-H14 0°; O1-C2-C4-C5 0°; C2-C4-C5-C6 65°; C8-C10-C11-C12 -94° | 1.80
3: O1-C2-O3-H14 -1°; O1-C2-C4-C5 -119°; C2-C4-C5-C6 64°; C8-C10-C11-C12 -106° | 6.97
4: O1-C2-O3-H14 3°; O1-C2-C4-C5 -87°; C2-C4-C5-C6 -51°; C8-C10-C11-C12 -106° | 7.62

## O=C(O)C[C@H]1COC(=O)[C@@H]1[C@H]1CO1

1: O1-C2-O3-H14 0°; O1-C2-C4-C5 0°; C2-C4-C5-C6 65°; C8-C10-C11-C12 95° | 0.00
2: O1-C2-O3-H14 -1°; O1-C2-C4-C5 3°; C2-C4-C5-C6 -62°; C8-C10-C11-C12 100° | 2.85
3: O1-C2-O3-H14 -173°; O1-C2-C4-C5 92°; C2-C4-C5-C6 -69°; C8-C10-C11-C12 102°; hydrogen bond O3-H···O13 1.87 Å | 5.80
4: O1-C2-O3-H14 0°; O1-C2-C4-C5 -1°; C2-C4-C5-C6 69°; C8-C10-C11-C12 95° | 6.57

## O=C(O)C[C@H]1COC(=O)[C@@H]1[C@@H]1CO1

1: O1-C2-O3-H14 0°; O1-C2-C4-C5 -2°; C2-C4-C5-C6 178°; C8-C10-C11-C12 25° | 0.00
2: O1-C2-O3-H14 0°; O1-C2-C4-C5 0°; C2-C4-C5-C6 64°; C8-C10-C11-C12 -79° | 1.79
3: O1-C2-O3-H14 0°; O1-C2-C4-C5 -2°; C2-C4-C5-C6 -61°; C8-C10-C11-C12 -75° | 5.79
4: O1-C2-O3-H14 0°; O1-C2-C4-C5 1°; C2-C4-C5-C6 69°; C8-C10-C11-C12 -96° | 6.13
5: O1-C2-O3-H14 0°; O1-C2-C4-C5 88°; C2-C4-C5-C6 -180°; C8-C10-C11-C12 26° | 6.71

## CS[C@H]1CCNCN[C@@H](Cc2ccccc2)C1

1: C1-S2-C3-C4 64°; N8-C9-C10-C11 -167°; C9-C10-C11-C12 -103° | 0.00
2: C1-S2-C3-C4 -61°; N8-C9-C10-C11 -178°; C9-C10-C11-C12 71° | 0.26
3: C1-S2-C3-C4 69°; N8-C9-C10-C11 56°; C9-C10-C11-C12 -96° | 1.42
4: C1-S2-C3-C4 -60°; N8-C9-C10-C11 58°; C9-C10-C11-C12 85° | 1.74
5: C1-S2-C3-C4 -68°; N8-C9-C10-C11 -62°; C9-C10-C11-C12 -74° | 4.00